Tautomeric equilibria (computed, gas phase, 298.15 K, ±0.016 to 0.04 eV)

| tautomer A | tautomer B | ΔH (A to B) (eV) | ΔG (A to B) (eV) | B at equilibrium (%) |
| --- | --- | --- | --- | --- |
| CN(C)COC(O)=NCc1ccccc1 | CN(C)COC(=O)NCc1ccccc1 | -0.842 | -0.849 | >99 |
| CSc1nc(C(O)c2scc(N(C)C)c2CN=O)no1 | CSc1nc(C(O)c2scc(N(C)C)c2C=NO)no1 | -0.859 | -0.835 | >99 |
| O=[N+]([O-])CC(O)=CC=Cc1ccccc1 | O=C(C=CCc1ccccc1)C[N+](=O)[O-] | -0.039 | -0.060 | 91 |
| [O-][N+](O)=C=C(O)CC=Cc1ccccc1 | O=C(C=CCc1ccccc1)C[N+](=O)[O-] | -1.987 | -1.966 | >99 |
| O=[N+]([O-])C=C(O)CC=Cc1ccccc1 | O=C(C=CCc1ccccc1)C[N+](=O)[O-] | 0.060 | 0.014 | 37 |
| [O-][N+](O)=CC(O)=CC=Cc1ccccc1 | O=C(C=CCc1ccccc1)C[N+](=O)[O-] | -0.432 | -0.473 | >99 |
| C#CC(N)N=C(O)c1ccccc1 | C#CC(N)NC(=O)c1ccccc1 | -0.461 | -0.490 | >99 |
| C#Cc1ccc(B(O)O)c2n[nH]cc12 | C#Cc1ccc(B(O)O)c2[nH]ncc12 | 0.007 | -0.011 | 60 |
| CN(C)COC(O)=NCC1CC1 | CN(C)COC(=O)NCC1CC1 | -0.884 | -0.869 | >99 |
| N=C(O)c1ccc(C(F)(F)F)nn1 | NC(=O)c1ccc(C(F)(F)F)nn1 | -0.533 | -0.554 | >99 |
| N=c1cc(CO)[nH][nH]1 | Nc1cc(CO)[nH]n1 | -0.900 | -0.921 | >99 |
| Nc1cc(CO)n[nH]1 | Nc1cc(CO)[nH]n1 | -0.072 | -0.058 | 90 |
| N=C1CC(CO)=NN1 | Nc1cc(CO)[nH]n1 | -0.597 | -0.594 | >99 |
| NC1=NN=C(CO)C1 | Nc1cc(CO)[nH]n1 | -0.588 | -0.586 | >99 |